Reaction energies, calculated (isolated molecules, 298.15 K, ±0.03 eV):

{"reaction": "CC(=O)NCC(O)O + ClCl (chlorine) -> O=C(CCl)NCC(O)O + Cl (hydrogen chloride)", "reaction_enthalpy_ev": -1.141, "gibbs_energy_of_reaction_ev": -1.091}
{"reaction": "CC(=O)NCC(O)O + O (water) -> CC(=O)O (acetic acid) + NCC(O)O", "reaction_enthalpy_ev": 0.228, "gibbs_energy_of_reaction_ev": 0.172}
{"reaction": "CSc1nc(N)co1 + ClCl (chlorine) -> CSc1nc(N)c(Cl)o1 + Cl (hydrogen chloride)", "reaction_enthalpy_ev": -1.123, "gibbs_energy_of_reaction_ev": -1.108}
{"reaction": "CSc1nc(N)co1 + O[N+](=O)[O-] (nitric acid) -> CSc1nc(N)c([N+](=O)[O-])o1 + O (water)", "reaction_enthalpy_ev": -1.359, "gibbs_energy_of_reaction_ev": -1.287}
{"reaction": "N#CCBC1CO1 + ClCl (chlorine) -> N#CC(Cl)BC1CO1 + Cl (hydrogen chloride)", "reaction_enthalpy_ev": -0.976, "gibbs_energy_of_reaction_ev": -0.956}
{"reaction": "N#CCBC1CO1 + C (methane) -> CBC1CO1 + CC#N (acetonitrile)", "reaction_enthalpy_ev": 0.050, "gibbs_energy_of_reaction_ev": -0.011}
{"reaction": "CCC1CC(S)C(=O)O1 + ClCl (chlorine) -> O=C1OC(CCCl)CC1S + Cl (hydrogen chloride)", "reaction_enthalpy_ev": -1.221, "gibbs_energy_of_reaction_ev": -1.198}
{"reaction": "CCC1CC(S)C(=O)O1 + C (methane) -> CC (ethane) + CC1CC(S)C(=O)O1", "reaction_enthalpy_ev": 0.124, "gibbs_energy_of_reaction_ev": 0.089}